# Calculated electron affinities of radicals (gas phase, 298.15 K, from a machine-learned potential, ±0.02 eV)

{"radical": "CCC[C](C)C(C)=O", "anion": "CCC[C-](C)C(C)=O", "electron_affinity_ev": 1.450}
{"radical": "C=Cc1cccc(C(=O)O[CH]C#N)c1", "anion": "C=Cc1cccc(C(=O)O[CH-]C#N)c1", "electron_affinity_ev": 1.888}
{"radical": "[CH2]C(=O)C(C)CCC", "anion": "[CH2-]C(=O)C(C)CCC", "electron_affinity_ev": 1.933}
{"radical": "[CH2]C(=O)Nc1cnsc1", "anion": "[CH2-]C(=O)Nc1cnsc1", "electron_affinity_ev": 2.068}
{"radical": "CC(=O)[N]c1cnsc1", "anion": "CC(=O)[N-]c1cnsc1", "electron_affinity_ev": 2.952}